## Calculated electron affinities of radicals (gas phase, 298.15 K, from a machine-learned potential, ±2 kJ/mol)

radical: anion; electron affinity (kJ/mol)
- [C]#Cc1nccc(S(C)(=O)=O)n1: [C-]#Cc1nccc(S(C)(=O)=O)n1; 381.3
- C#Cc1nccc(S([CH2])(=O)=O)n1: C#Cc1nccc(S([CH2-])(=O)=O)n1; 268.6
- [NH]C(=O)NC(F)(F)F: [NH-]C(=O)NC(F)(F)F; 319.7
- NC(=O)[N]C(F)(F)F: NC(=O)[N-]C(F)(F)F; 366.2
- CC(C)(C)c1cc(C([O])=O)ccn1: CC(C)(C)c1cc(C(=O)[O-])ccn1; 375.5
- CP(C)[C](N)C(=O)NCCc1ccccc1: CP(C)[C-](N)C(=O)NCCc1ccccc1; 133.0
- CP(C)C([NH])C(=O)NCCc1ccccc1: CP(C)C([NH-])C(=O)NCCc1ccccc1; 178.3
- CP(C)C(N)C(=O)[N]CCc1ccccc1: CP(C)C(N)C(=O)[N-]CCc1ccccc1; 305.6
- [O]CC1CCN(C=O)C1: O=CN1CCC(C[O-])C1; 231.2